Relaxed molecules: calculated positions (Å); atoms in no particular order

atom x y z
C1 0.89 0.63 1.29
C2 -1.29 1.39 0.31
H3 -3.05 -1.61 1.68
H4 -0.84 -2.43 -1.26
H5 -2.14 -2.91 0.89
H6 2.84 2.17 -1.66
H7 2.81 0.03 2.04
H8 -3.25 -0.85 -2.00
C9 2.29 1.74 -0.84
F10 4.96 0.09 0.97
C11 4.47 1.02 0.13
F12 4.91 0.72 -1.09
C13 2.27 0.53 1.25
C14 -2.21 0.43 0.15
C15 0.19 1.27 0.26
H16 -1.66 2.39 0.52
C17 -0.79 -1.39 -0.94
H18 -4.21 -1.20 -0.55
C19 -2.14 -1.84 1.12
H20 -1.28 -1.63 1.75
H21 0.38 2.35 -1.58
C22 2.97 1.08 0.18
H23 -3.24 0.75 0.28
H24 -3.24 -2.47 -1.30
F25 5.03 2.19 0.47
H26 -0.67 -0.76 -1.82
H27 0.10 -1.28 -0.32
C28 0.91 1.84 -0.79
C29 -2.07 -1.03 -0.18
C30 -3.27 -1.41 -1.06
H31 0.34 0.21 2.12

Bonds of each atom but hydrogen, with their lengths:
C1: C13 1.38, C15 1.40, H31 1.08
C2: C14 1.34, C15 1.49, H16 1.09
C9: H6 1.08, C22 1.39, C28 1.38
F10: C11 1.35
C11: F10 1.35, F12 1.33, C22 1.50, F25 1.34
F12: C11 1.33
C13: C1 1.38, H7 1.08, C22 1.39
C14: C2 1.34, H23 1.09, C29 1.50
C15: C1 1.40, C2 1.49, C28 1.39
C17: H4 1.09, H26 1.09, H27 1.09, C29 1.53
C19: H3 1.09, H5 1.09, H20 1.09, C29 1.53
C22: C9 1.39, C11 1.50, C13 1.39
F25: C11 1.34
C28: C9 1.38, C15 1.39, H21 1.08
C29: C14 1.50, C17 1.53, C19 1.53, C30 1.54
C30: H8 1.09, H18 1.09, H24 1.09, C29 1.54

Double bond: C2=C14
Aromatic bonds: C1:C13, C1:C15, C9:C22, C9:C28, C13:C22, C15:C28

C14=C2 Z: C29 and C15 on the same side

SMILES: CC(C)(C)/C=C\c1ccc(C(F)(F)F)cc1

Atoms in the order of the SMILES: C30, C29, C19, C17, C14, C2, C15, C28, C9, C22, C11, F25, F12, F10, C13, C1

atom x y z
H1 -1.57 1.93 1.11
H2 -0.70 1.44 -1.83
H3 -0.35 2.85 0.24
C4 2.29 -2.03 -1.35
C5 1.42 -1.97 -0.52
H6 -1.38 -0.67 1.20
H7 0.14 -0.38 1.98
C8 -0.31 -0.54 0.98
H9 0.06 2.09 1.78
H10 -0.55 -0.31 -1.75
B11 0.32 -1.89 0.53
H12 -0.02 -2.91 1.06
C13 -0.09 0.70 0.12
C14 -0.51 1.97 0.85
H15 -1.93 0.49 -1.00
H16 3.06 -2.09 -2.08
H17 0.97 0.77 -0.12
C18 -0.86 0.57 -1.19

Bonds of each atom but hydrogen, with their lengths:
C4: C5 1.20, H16 1.06
C5: C4 1.20, B11 1.52
C8: H6 1.10, H7 1.11, B11 1.56, C13 1.52
B11: C5 1.52, C8 1.56, H12 1.20
C13: C8 1.52, C14 1.52, H17 1.09, C18 1.53
C14: H1 1.09, H3 1.08, H9 1.10, C13 1.52
C18: H2 1.09, H10 1.09, C13 1.53, H15 1.09

Triple bond: C4#C5

SMILES: C#CBCC(C)C

Atoms in the order of the SMILES: C4, C5, B11, C8, C13, C18, C14

atom x y z
H1 -0.75 2.03 -1.71
H2 -0.09 3.35 0.07
C3 1.72 -0.78 -0.26
H4 -1.39 0.85 2.93
N5 0.55 1.39 -0.24
O6 -0.77 3.24 2.58
C7 0.64 -1.69 -0.57
C8 -0.48 2.31 1.86
H9 -0.59 0.27 1.51
C10 -1.40 -2.49 -0.32
N11 -0.86 1.03 2.10
C12 1.61 0.55 -0.01
C13 -0.78 -3.33 -1.17
H14 2.70 -1.21 -0.15
H15 -1.40 0.70 -0.74
C16 0.37 2.53 0.62
H17 1.33 -3.21 -1.96
H18 2.47 1.05 0.42
H19 -1.20 -4.20 -1.63
H20 -0.13 0.39 -1.92
C21 -0.50 1.10 -1.20
H22 -2.39 -2.46 0.10
H23 1.35 2.88 0.97
O24 -0.56 -1.49 0.07
C25 0.55 -2.81 -1.34

Bonds of each atom but hydrogen, with their lengths:
C3: C7 1.45, C12 1.36, H14 1.08
N5: C12 1.37, C16 1.44, C21 1.45
O6: C8 1.21
C7: C3 1.45, O24 1.37, C25 1.36
C8: O6 1.21, N11 1.36, C16 1.52
C10: C13 1.35, H22 1.08, O24 1.36
N11: H4 1.00, C8 1.36, H9 1.00
C12: C3 1.36, N5 1.37, H18 1.08
C13: C10 1.35, H19 1.07, C25 1.44
C16: H2 1.09, N5 1.44, C8 1.52, H23 1.10
C21: H1 1.09, N5 1.45, H15 1.09, H20 1.08
O24: C7 1.37, C10 1.36
C25: C7 1.36, C13 1.44, H17 1.07

Double bonds: C3=C12, O6=C8
Aromatic bonds: C7:O24, C7:C25, C10:C13, C10:O24, C13:C25

C12=C3 Z: N5 and C7 on the same side

SMILES: CN(/C=C\c1ccco1)CC(N)=O

Atoms in the order of the SMILES: C21, N5, C12, C3, C7, C25, C13, C10, O24, C16, C8, N11, O6

atom x y z
H1 -0.12 1.44 -0.78
H2 -2.50 0.75 -4.29
H3 2.45 -1.48 0.71
H4 1.14 -2.68 0.59
H5 3.42 1.89 2.85
O6 0.83 -0.93 -0.47
H7 2.47 1.21 4.17
C8 1.58 1.03 2.28
H9 -3.59 0.06 -3.05
C10 1.70 -1.92 0.05
O11 -0.76 -1.18 1.21
O12 -2.29 -0.96 -1.06
H13 1.99 2.74 3.43
C14 -1.67 0.05 -1.28
H15 -2.23 -0.90 -3.66
C16 2.41 1.75 3.23
H17 -1.41 1.29 0.42
H18 -1.45 -1.46 0.59
C19 -2.57 0.11 -3.42
C20 0.05 -0.28 0.51
C21 -0.78 0.74 -0.28
H22 2.19 -2.37 -0.81
C23 0.89 0.42 1.50
O24 -1.72 0.70 -2.44

Bonds of each atom but hydrogen, with their lengths:
O6: C10 1.42, C20 1.41
C8: C16 1.45, C23 1.21
C10: H3 1.09, H4 1.09, O6 1.42, H22 1.09
O11: H18 0.97, C20 1.40
O12: C14 1.21
C14: O12 1.21, C21 1.51, O24 1.33
C16: H5 1.09, H7 1.09, C8 1.45, H13 1.09
C19: H2 1.08, H9 1.09, H15 1.09, O24 1.43
C20: O6 1.41, O11 1.40, C21 1.53, C23 1.48
C21: H1 1.08, C14 1.51, H17 1.09, C20 1.53
C23: C8 1.21, C20 1.48
O24: C14 1.33, C19 1.43

Double bond: O12=C14
Triple bond: C8#C23

SMILES: CC#C[C@@](O)(CC(=O)OC)OC

Atoms in the order of the SMILES: C16, C8, C23, C20, O11, C21, C14, O12, O24, C19, O6, C10

atom x y z
O1 -0.05 -0.77 -1.37
O2 -1.64 0.12 1.07
H3 1.76 1.68 1.98
O4 0.82 -1.76 0.45
O5 -2.20 2.10 0.38
C6 0.98 1.04 1.60
H7 0.12 2.67 0.29
H8 -0.98 -1.89 -2.76
C9 0.03 1.65 0.61
H10 -1.23 -2.44 -1.08
H11 1.80 1.00 -0.47
C12 0.59 -0.77 -0.19
H13 0.56 0.32 2.28
N14 -1.38 1.26 0.70
C15 1.02 0.61 0.17
C16 -0.51 -2.06 -1.79
H17 0.32 -2.75 -1.87

Bonds of each atom but hydrogen, with their lengths:
O1: C12 1.34, C16 1.43
O2: N14 1.23
O4: C12 1.20
O5: N14 1.22
C6: H3 1.08, C9 1.50, H13 1.08, C15 1.49
C9: C6 1.50, H7 1.07, N14 1.47, C15 1.50
C12: O1 1.34, O4 1.20, C15 1.49
N14: O2 1.23, O5 1.22, C9 1.47
C15: C6 1.49, C9 1.50, H11 1.08, C12 1.49
C16: O1 1.43, H8 1.09, H10 1.08, H17 1.08

Double bonds: O4=C12, O5=N14

SMILES: COC(=O)[C@@H]1C[C@@H]1[N+](=O)[O-]

Atoms in the order of the SMILES: C16, O1, C12, O4, C15, C6, C9, N14, O5, O2

atom x y z
C1 -0.63 1.10 -0.91
H2 -2.05 -0.47 -0.46
H3 -1.31 1.69 -1.51
C4 0.67 1.53 -0.69
C5 -1.04 -0.09 -0.33
C6 -0.13 -0.81 0.44
H7 1.03 2.45 -1.13
C8 1.15 -0.27 0.58
C9 -0.49 -2.04 1.07
F10 2.03 -0.93 1.31
N11 -0.79 -3.03 1.58
N12 1.56 0.85 0.04

Bonds of each atom but hydrogen, with their lengths:
C1: H3 1.08, C4 1.39, C5 1.39
C4: C1 1.39, H7 1.08, N12 1.34
C5: C1 1.39, H2 1.09, C6 1.39
C6: C5 1.39, C8 1.40, C9 1.43
C8: C6 1.40, F10 1.32, N12 1.31
C9: C6 1.43, N11 1.15
F10: C8 1.32
N11: C9 1.15
N12: C4 1.34, C8 1.31

Triple bond: C9#N11
Aromatic bonds: C1:C4, C1:C5, C4:N12, C5:C6, C6:C8, C8:N12

SMILES: N#Cc1cccnc1F

Atoms in the order of the SMILES: N11, C9, C6, C5, C1, C4, N12, C8, F10